**Calculated geometry (isolated molecules, Å, at the energy minimum)**

31
C11H10N8O2
N 1.089 -3.139 0.437
C -2.553 4.306 -3.180
N -2.693 2.014 -0.676
C 0.816 0.543 2.556
C -0.391 -2.531 -1.328
C 0.306 -2.170 -0.043
H 0.412 0.714 -1.380
H -1.143 -4.451 -0.757
N -1.216 2.587 -2.254
N -0.771 0.040 0.195
H 1.891 2.380 2.820
H 0.894 0.321 3.621
H -0.140 1.038 2.382
N -3.235 2.976 -1.333
C -1.467 1.781 -1.241
N -2.333 3.316 -2.286
O -0.729 -1.671 -2.115
H 0.347 -4.499 -1.665
H -1.177 -4.099 -2.512
H 2.540 2.386 0.560
C 1.683 -1.792 2.176
C -0.507 0.772 -0.804
H 2.276 -1.709 3.080
H 2.908 1.003 2.354
N -2.751 5.157 -3.937
O 1.793 1.842 0.817
C 1.944 1.492 2.187
C -0.613 -3.992 -1.591
C 0.153 -0.926 0.600
N 1.795 -2.957 1.542
C 0.873 -0.735 1.774
SMILES: CC(=O)c1nncc(CCO)c1/N=C/c1nnn(C#N)n1